Reaction enthalpies from bond strengths (computed, isolated molecules, 298.15 K, bond dissociation enthalpies in kcal/mol, ±0.5 kcal/mol)

[N-]=[N+]=CC1CCCCC1 + hydrogen bromide (Br) → bromocyclohexane (BrC1CCCCC1) + diazomethane (C=[N+]=[N-])
Broken: C-C in [N-]=[N+]=CC1CCCCC1 85.5, Br-H in hydrogen bromide (Br) 87.2
Formed: C-Br in bromocyclohexane (BrC1CCCCC1) 72.4, C-H in diazomethane (C=[N+]=[N-]) 98.3
ΔH = 172.7 - 170.7 = 2.0 kcal/mol